Reaction energies (calculated, isolated molecules, 298.15 K, from a machine-learned potential, ±3 kJ/mol):

| reaction | type | reaction enthalpy (kJ/mol) |
| --- | --- | --- |
| CN1CC1C(=O)O + chlorine (ClCl) = CN1C(Cl)C1C(=O)O + hydrogen chloride (Cl) | chlorination of a saturated carbon | -114.0 |
| CN1CC1C(=O)O + methanol (CO) = COC(=O)C1CN1C + water (O) | esterification with methanol | -14.4 |
| CN1CC1C(=O)O + methylamine (CN) = CNC(=O)C1CN1C + water (O) | condensation of the acid with methylamine | -38.1 |
| CN1CC1C(=O)O + methane (C) = CC1CN1C + formic acid (O=CO) | exchange of groups with methane | 36.2 |
| CN1CC1C(=O)O = CN1CC1 + carbon dioxide (O=C=O) | loss of carbon dioxide | -16.9 |
| CN1CC1C(=O)O + chlorine (ClCl) = O=C(O)C1CN1CCl + hydrogen chloride (Cl) | chlorination of a saturated carbon | -124.2 |
| CN1CC1S(C)(=O)=O + chlorine (ClCl) = CN1C(Cl)C1S(C)(=O)=O + hydrogen chloride (Cl) | chlorination of a saturated carbon | -111.6 |
| CN1CC1S(C)(=O)=O + chlorine (ClCl) = CN1CC1S(=O)(=O)CCl + hydrogen chloride (Cl) | chlorination of a saturated carbon | -105.3 |
| CN1CC1c1ccncc1 + nitric acid (O[N+](=O)[O-]) = CN1CC1c1ccncc1[N+](=O)[O-] + water (O) | nitration of the aromatic ring with nitric acid | -109.8 |
| CN1CC1c1ccncc1 + chlorine (ClCl) = CN1CC1(Cl)c1ccncc1 + hydrogen chloride (Cl) | chlorination of a saturated carbon | -116.3 |
| CN1CC1c1ccncc1 + chlorine (ClCl) = CN1CC1c1ccnc(Cl)c1 + hydrogen chloride (Cl) | chlorination of the aromatic ring | -130.0 |
| CN1CC1c1ccncc1 + chlorine (ClCl) = ClCN1CC1c1ccncc1 + hydrogen chloride (Cl) | chlorination of a saturated carbon | -131.6 |
| CN1CC1c1ccncc1 + nitric acid (O[N+](=O)[O-]) = CN1CC1c1ccnc([N+](=O)[O-])c1 + water (O) | nitration of the aromatic ring with nitric acid | -122.9 |
| CN1CC1c1ccncc1 + chlorine (ClCl) = CN1CC1c1ccncc1Cl + hydrogen chloride (Cl) | chlorination of the aromatic ring | -120.7 |
| COC(=O)C1CN1CCO + methane (C) = CCN1CC1C(=O)OC + methanol (CO) | exchange of groups with methane | 29.8 |
| COC(=O)C1CN1CCO + chlorine (ClCl) = COC(=O)C1C(Cl)N1CCO + hydrogen chloride (Cl) | chlorination of a saturated carbon | -117.0 |
| COC(=O)C1CN1CCO + chlorine (ClCl) = COC(=O)C1CN1C(Cl)CO + hydrogen chloride (Cl) | chlorination of a saturated carbon | -133.4 |
| COC(=O)C1CN1CCO + methane (C) = ethanol (CCO) + COC(=O)C1CN1C | exchange of groups with methane | 26.6 |
| COC(=O)C1CN1CCO + water (O) = methanol (CO) + O=C(O)C1CN1CCO | hydrolysis of the C(=O)-O bond | 22.9 |
| COC(=O)C1CN1CCO = COC(=O)C1CN1CC=O + hydrogen ([H][H]) | loss of hydrogen from the alcohol | 82.8 |
| COC(=O)C1CN1CCO = C=CN1CC1C(=O)OC + water (O) | loss of water | 43.3 |
| COC(=O)C1CN1c1ccc(C)cc1 + chlorine (ClCl) = COC(=O)C1CN1c1ccc(CCl)cc1 + hydrogen chloride (Cl) | chlorination of a saturated carbon | -114.8 |
| COC(=O)C1CN1c1ccc(C)cc1 + chlorine (ClCl) = COC(=O)C1CN1c1ccc(C)c(Cl)c1 + hydrogen chloride (Cl) | chlorination of the aromatic ring | -126.7 |
| COC(=O)C1CN1c1ccc(C)cc1 + nitric acid (O[N+](=O)[O-]) = COC(=O)C1CN1c1ccc(C)cc1[N+](=O)[O-] + water (O) | nitration of the aromatic ring with nitric acid | -113.4 |
| COC(=O)C1CN1c1ccc(C)cc1 + methane (C) = methyl formate (COC=O) + Cc1ccc(N2CC2C)cc1 | exchange of groups with methane | 27.2 |
| COC(=O)C1CN1c1ccc(C)cc1 + nitric acid (O[N+](=O)[O-]) = COC(=O)C1CN1c1ccc(C)c([N+](=O)[O-])c1 + water (O) | nitration of the aromatic ring with nitric acid | -123.5 |
| COC(=O)C1CN1c1ccc(C)cc1 + water (O) = methanol (CO) + Cc1ccc(N2CC2C(=O)O)cc1 | hydrolysis of the C(=O)-O bond | 16.4 |
| COC(=O)C1CN1c1ccc(C)cc1 + chlorine (ClCl) = COC(=O)C1C(Cl)N1c1ccc(C)cc1 + hydrogen chloride (Cl) | chlorination of a saturated carbon | -118.3 |
| COC(=O)C1CN1c1ccc(C)cc1 + chlorine (ClCl) = COC(=O)C1CN1c1ccc(C)cc1Cl + hydrogen chloride (Cl) | chlorination of the aromatic ring | -122.6 |
| COC(=O)C1CN1c1ccc(Cl)cc1 + water (O) = methanol (CO) + O=C(O)C1CN1c1ccc(Cl)cc1 | hydrolysis of the C(=O)-O bond | 19.0 |
| COC(=O)C1CN1c1ccc(Cl)cc1 + methane (C) = CC1CN1c1ccc(Cl)cc1 + methyl formate (COC=O) | exchange of groups with methane | 25.8 |
| COC(=O)C1CN1c1ccc(Cl)cc1 + chlorine (ClCl) = COC(=O)C1CN1c1ccc(Cl)c(Cl)c1 + hydrogen chloride (Cl) | chlorination of the aromatic ring | -113.9 |
| COC(=O)C1CN1c1ccc(Cl)cc1 + nitric acid (O[N+](=O)[O-]) = COC(=O)C1CN1c1ccc(Cl)c([N+](=O)[O-])c1 + water (O) | nitration of the aromatic ring with nitric acid | -97.4 |
| COC(=O)C1CN1c1ccc(Cl)cc1 + nitric acid (O[N+](=O)[O-]) = COC(=O)C1CN1c1ccc(Cl)cc1[N+](=O)[O-] + water (O) | nitration of the aromatic ring with nitric acid | -106.8 |
| COC(=O)C1CN1c1ccc(Cl)cc1 + chlorine (ClCl) = COC(=O)C1CN1c1ccc(Cl)cc1Cl + hydrogen chloride (Cl) | chlorination of the aromatic ring | -118.9 |
| COC(=O)C1CN1c1ccc(Cl)cc1 + chlorine (ClCl) = COC(=O)C1(Cl)CN1c1ccc(Cl)cc1 + hydrogen chloride (Cl) | chlorination of a saturated carbon | -109.7 |
| COC(=O)C1CN1c1ccc(Cl)cc1 + chlorine (ClCl) = O=C(OCCl)C1CN1c1ccc(Cl)cc1 + hydrogen chloride (Cl) | chlorination of a saturated carbon | -116.8 |
| COC(=O)N1CC1 + chlorine (ClCl) = COC(=O)N1CC1Cl + hydrogen chloride (Cl) | chlorination of a saturated carbon | -130.0 |
| COC(=O)N1CC1 + chlorine (ClCl) = O=C(OCCl)N1CC1 + hydrogen chloride (Cl) | chlorination of a saturated carbon | -117.2 |
| COC(=O)N1CC1 + water (O) = methanol (CO) + O=C(O)N1CC1 | hydrolysis of the C(=O)-O bond | 20.2 |
| COC(=O)N1CC1N + water (O) = methanol (CO) + NC1CN1C(=O)O | hydrolysis of the C(=O)-O bond | 19.5 |
| COC(=O)N1CC1N + chlorine (ClCl) = COC(=O)N1CC1(N)Cl + hydrogen chloride (Cl) | chlorination of a saturated carbon | -127.5 |
| COC(=O)N1CC1N + chlorine (ClCl) = NC1CN1C(=O)OCCl + hydrogen chloride (Cl) | chlorination of a saturated carbon | -121.0 |